Electron affinities of radicals (computed, gas phase, 298.15 K, machine-learned potential, ±0.6 kcal/mol):

radical: anion, electron affinity (kcal/mol)
- [NH]C(=O)CNS(=O)(=O)c1cccc(CO)c1: [NH-]C(=O)CNS(=O)(=O)c1cccc(CO)c1, 89.9
- NC(=O)[CH]NS(=O)(=O)c1cccc(CO)c1: NC(=O)[CH-]NS(=O)(=O)c1cccc(CO)c1, 57.4
- NC(=O)C[N]S(=O)(=O)c1cccc(CO)c1: NC(=O)C[N-]S(=O)(=O)c1cccc(CO)c1, 85.2
- [NH]C(=O)CNS(=O)(=O)c1cccc(Cl)c1: [NH-]C(=O)CNS(=O)(=O)c1cccc(Cl)c1, 88.3
- NC(=O)[CH]NS(=O)(=O)c1cccc(Cl)c1: NC(=O)[CH-]NS(=O)(=O)c1cccc(Cl)c1, 55.4
- NC(=O)C[N]S(=O)(=O)c1cccc(Cl)c1: NC(=O)C[N-]S(=O)(=O)c1cccc(Cl)c1, 87.1
- [NH]C(=O)CNS(=O)(=O)c1cccc(O)c1: [NH-]C(=O)CNS(=O)(=O)c1cccc(O)c1, 83.1
- NC(=O)[CH]NS(=O)(=O)c1cccc(O)c1: NC(=O)[CH-]NS(=O)(=O)c1cccc(O)c1, 47.7
- NC(=O)C[N]S(=O)(=O)c1cccc(O)c1: NC(=O)C[N-]S(=O)(=O)c1cccc(O)c1, 84.4
- NC(=O)CNS(=O)(=O)c1cccc([O])c1: NC(=O)CNS(=O)(=O)c1cccc([O-])c1, 73.7
- [NH]C(=O)CNS(=O)(=O)c1cccc(S)c1: [NH-]C(=O)CNS(=O)(=O)c1cccc(S)c1, 85.0
- NC(=O)[CH]NS(=O)(=O)c1cccc(S)c1: NC(=O)[CH-]NS(=O)(=O)c1cccc(S)c1, 52.3
- NC(=O)C[N]S(=O)(=O)c1cccc(S)c1: NC(=O)C[N-]S(=O)(=O)c1cccc(S)c1, 85.7
- NC(=O)CNS(=O)(=O)c1cccc([S])c1: NC(=O)CNS(=O)(=O)c1cccc([S-])c1, 74.8